# Calculated reaction thermochemistry (isolated molecules, 298.15 K, ±0.6 kcal/mol)

{"reaction": "Cn1nccc1OCN + O[N+](=O)[O-] ⇌ Cn1nc([N+](=O)[O-])cc1OCN + O", "delta_h_kcal_per_mol": -28.1, "delta_g_kcal_per_mol": -26.9, "log10_k": 19.7}
{"reaction": "Cn1nccc1OCN + ClCl ⇌ NCOc1ccnn1CCl + Cl", "delta_h_kcal_per_mol": -28.3, "delta_g_kcal_per_mol": -27.2, "log10_k": 19.9}
{"reaction": "Cn1nccc1OCN + ClCl ⇌ Cn1nc(Cl)cc1OCN + Cl", "delta_h_kcal_per_mol": -28.3, "delta_g_kcal_per_mol": -27.9, "log10_k": 20.5}
{"reaction": "Cn1nccc1OCN + O[N+](=O)[O-] ⇌ Cn1ncc([N+](=O)[O-])c1OCN + O", "delta_h_kcal_per_mol": -28.6, "delta_g_kcal_per_mol": -26.9, "log10_k": 19.7}
{"reaction": "Cn1nccc1OCN + ClCl ⇌ Cn1ncc(Cl)c1OCN + Cl", "delta_h_kcal_per_mol": -25.2, "delta_g_kcal_per_mol": -24.6, "log10_k": 18.0}
{"reaction": "Cn1nccc1OCN + ClCl ⇌ Cn1nccc1OC(N)Cl + Cl", "delta_h_kcal_per_mol": -30.3, "delta_g_kcal_per_mol": -29.8, "log10_k": 21.9}
{"reaction": "C=CC=C(O)CC=O + ClCl ⇌ C=CC=C(O)C(Cl)C=O + Cl", "delta_h_kcal_per_mol": -25.6, "delta_g_kcal_per_mol": -24.8, "log10_k": 18.2}
{"reaction": "C=CC=C(O)CC=O + BrBr ⇌ C=CC(Br)C(O)(Br)CC=O", "delta_h_kcal_per_mol": -22.0, "delta_g_kcal_per_mol": -10.1, "log10_k": 7.4}
{"reaction": "C=CC=C(O)CC=O + [H][H] ⇌ C=CC=C(O)CCO", "delta_h_kcal_per_mol": -18.9, "delta_g_kcal_per_mol": -9.8, "log10_k": 7.2}
{"reaction": "C=CC=C(O)CC=O + OO ⇌ C=CC=C(O)CC(=O)O + O", "delta_h_kcal_per_mol": -89.2, "delta_g_kcal_per_mol": -87.4, "log10_k": 64.1}
{"reaction": "C=CC=C(O)CC=O + O ⇌ C=CCC(O)(O)CC=O", "delta_h_kcal_per_mol": -13.3, "delta_g_kcal_per_mol": -1.4, "log10_k": 1.1}
{"reaction": "C=CC=C(O)CC=O + O ⇌ CC(O)C=C(O)CC=O", "delta_h_kcal_per_mol": -9.4, "delta_g_kcal_per_mol": 1.5, "log10_k": -1.1}
{"reaction": "C=CC=C(O)CC=O + Br ⇌ CC(Br)C=C(O)CC=O", "delta_h_kcal_per_mol": -15.6, "delta_g_kcal_per_mol": -4.9, "log10_k": 3.6}
{"reaction": "C=CC=C(O)CC=O + [H][H] ⇌ C=CCC(O)CC=O", "delta_h_kcal_per_mol": -22.1, "delta_g_kcal_per_mol": -13.3, "log10_k": 9.7}
{"reaction": "N#CC(O)C(=O)OCS + O ⇌ N#CC(O)C(=O)O + OCS", "delta_h_kcal_per_mol": 3.6, "delta_g_kcal_per_mol": 1.9, "log10_k": -1.4}
{"reaction": "N#CC(O)C(=O)OCS + O ⇌ NC(=O)C(O)C(=O)OCS", "delta_h_kcal_per_mol": -25.1, "delta_g_kcal_per_mol": -12.9, "log10_k": 9.5}
{"reaction": "N#CC(O)C(=O)OCS + ClCl ⇌ N#CC(O)C(=O)OC(S)Cl + Cl", "delta_h_kcal_per_mol": -23.9, "delta_g_kcal_per_mol": -23.5, "log10_k": 17.2}
{"reaction": "N#CC(O)C(=O)OCS + C ⇌ CC#N + O=C(CO)OCS", "delta_h_kcal_per_mol": -4.3, "delta_g_kcal_per_mol": -5.7, "log10_k": 4.2}
{"reaction": "N#CC(O)C(=O)OCS + C ⇌ CC(=O)OCS + N#CCO", "delta_h_kcal_per_mol": 0.7, "delta_g_kcal_per_mol": -2.1, "log10_k": 1.5}
{"reaction": "N#CC(O)C(=O)OCS + ClCl ⇌ N#CC(O)(Cl)C(=O)OCS + Cl", "delta_h_kcal_per_mol": -25.6, "delta_g_kcal_per_mol": -24.6, "log10_k": 18.1}
{"reaction": "N#CC(O)C(=O)OCS ⇌ N#CC(=O)C(=O)OCS + [H][H]", "delta_h_kcal_per_mol": 27.2, "delta_g_kcal_per_mol": 18.3, "log10_k": -13.4}
{"reaction": "CSCN=CCC(N)=O + O ⇌ CSCN=CCC(=O)O + N", "delta_h_kcal_per_mol": 1.9, "delta_g_kcal_per_mol": 2.3, "log10_k": -1.7}
{"reaction": "CSCN=CCC(N)=O + ClCl ⇌ CSCN=CC(Cl)C(N)=O + Cl", "delta_h_kcal_per_mol": -26.6, "delta_g_kcal_per_mol": -25.4, "log10_k": 18.6}
{"reaction": "CSCN=CCC(N)=O + C ⇌ CCC=NCSC + NC=O", "delta_h_kcal_per_mol": 8.9, "delta_g_kcal_per_mol": 6.4, "log10_k": -4.7}
{"reaction": "CSCN=CCC(N)=O + ClCl ⇌ CSC(Cl)N=CCC(N)=O + Cl", "delta_h_kcal_per_mol": -28.6, "delta_g_kcal_per_mol": -27.6, "log10_k": 20.2}
{"reaction": "CSCN=CCC(N)=O + OO ⇌ CS(=O)CN=CCC(N)=O + O", "delta_h_kcal_per_mol": -57.0, "delta_g_kcal_per_mol": -54.2, "log10_k": 39.7}
{"reaction": "CSCN=CCC(N)=O + [H][H] ⇌ CSCNCCC(N)=O", "delta_h_kcal_per_mol": -22.0, "delta_g_kcal_per_mol": -13.6, "log10_k": 9.9}
{"reaction": "CSCN=CCC(N)=O + C ⇌ C=NCSC + CCC(N)=O", "delta_h_kcal_per_mol": 9.1, "delta_g_kcal_per_mol": 6.1, "log10_k": -4.5}
{"reaction": "C=CCC1C=N1 + C=CC=C ⇌ C1=CCC(CC2C=N2)CC1", "delta_h_kcal_per_mol": -39.9, "delta_g_kcal_per_mol": -25.0, "log10_k": 18.4}
{"reaction": "C=CCC1C=N1 + O ⇌ OCCCC1C=N1", "delta_h_kcal_per_mol": -10.5, "delta_g_kcal_per_mol": 1.7, "log10_k": -1.2}
{"reaction": "C=CCC1C=N1 + Br ⇌ CC(Br)CC1C=N1", "delta_h_kcal_per_mol": -20.0, "delta_g_kcal_per_mol": -9.1, "log10_k": 6.6}
{"reaction": "C=CCC1C=N1 + C ⇌ C=CC + CC1C=N1", "delta_h_kcal_per_mol": 2.2, "delta_g_kcal_per_mol": 0.4, "log10_k": -0.3}
{"reaction": "C=CCC1C=N1 + Cl ⇌ ClCCCC1C=N1", "delta_h_kcal_per_mol": -15.4, "delta_g_kcal_per_mol": -4.5, "log10_k": 3.3}
{"reaction": "C=CCC1C=N1 + Cl ⇌ CC(Cl)CC1C=N1", "delta_h_kcal_per_mol": -18.9, "delta_g_kcal_per_mol": -7.5, "log10_k": 5.5}
{"reaction": "C=CCC1C=N1 + ClCl ⇌ C=CCC1(Cl)C=N1 + Cl", "delta_h_kcal_per_mol": -32.1, "delta_g_kcal_per_mol": -31.3, "log10_k": 22.9}
{"reaction": "C=CCC1C=N1 + [H][H] ⇌ C=CCC1CN1", "delta_h_kcal_per_mol": -35.5, "delta_g_kcal_per_mol": -26.2, "log10_k": 19.2}
{"reaction": "Brc1cnns1 + ClCl ⇌ Clc1nnsc1Br + Cl", "delta_h_kcal_per_mol": -25.6, "delta_g_kcal_per_mol": -25.1, "log10_k": 18.4}
{"reaction": "Brc1cnns1 + O[N+](=O)[O-] ⇌ O=[N+]([O-])c1nnsc1Br + O", "delta_h_kcal_per_mol": -19.0, "delta_g_kcal_per_mol": -17.7, "log10_k": 13.0}
{"reaction": "Brc1cnns1 + Cl ⇌ Clc1cnns1 + Br", "delta_h_kcal_per_mol": 2.0, "delta_g_kcal_per_mol": 2.0, "log10_k": -1.5}